**Electron affinities of radicals (calculated, isolated molecules, 298.15 K, from a machine-learned potential, ±3 kJ/mol)**

radical: anion | electron affinity (kJ/mol)
O=C([N]c1coc(C(F)F)c1)Nc1cn[nH]c1O: O=C([N-]c1coc(C(F)F)c1)Nc1cn[nH]c1O | 302.4
O=C([N]c1cn[nH]c1O)Nc1coc(C(F)F)c1: O=C([N-]c1cn[nH]c1O)Nc1coc(C(F)F)c1 | 255.7
O=C(NC1=C(O)[N]N=C1)Nc1coc(C(F)F)c1: O=C(Nc1coc(C(F)F)c1)Nc1cn[n-]c1O | 297.5
[O]c1[nH]ncc1NC(=O)Nc1coc(C(F)F)c1: O=C(Nc1coc(C(F)F)c1)Nc1cn[nH]c1[O-] | 275.7
O=C([N]c1cocc1Cl)c1cnoc1C(=O)OCSC1CCCO1: O=C([N-]c1cocc1Cl)c1cnoc1C(=O)OCSC1CCCO1 | 311.1
O=C([N]c1cocn1)C1CCCOC1: O=C([N-]c1cocn1)C1CCCOC1 | 288.9
O=C(Nc1cocn1)[C]1CCCOC1: O=C(Nc1cocn1)[C-]1CCCOC1 | 180.9